Reaction energies (calculated, isolated molecules, 298.15 K, machine-learned potential, ±0.03 eV):

{"reaction": "CCCS(=O)(=O)NCCO + ClCl -> CCC(Cl)S(=O)(=O)NCCO + Cl", "type": "chlorination of a saturated carbon", "delta_h_ev": -1.170, "delta_g_ev": -1.129}
{"reaction": "CCCS(=O)(=O)NCCO + C -> CCC + CS(=O)(=O)NCCO", "type": "exchange of groups with methane", "delta_h_ev": 0.155, "delta_g_ev": 0.128}
{"reaction": "CCCS(=O)(=O)NCCO -> C=CNS(=O)(=O)CCC + O", "type": "loss of water", "delta_h_ev": 0.317, "delta_g_ev": -0.168}
{"reaction": "CCCS(=O)(=O)NCCO + C -> CCCS(=O)(=O)NC + CCO", "type": "exchange of groups with methane", "delta_h_ev": 0.261, "delta_g_ev": 0.146}
{"reaction": "CCCS(=O)(=O)NCCO -> CCCS(=O)(=O)NCC=O + [H][H]", "type": "loss of hydrogen from the alcohol", "delta_h_ev": 0.823, "delta_g_ev": 0.450}
{"reaction": "CCCS(=O)(=O)NCCO + ClCl -> O=S(=O)(CCCCl)NCCO + Cl", "type": "chlorination of a saturated carbon", "delta_h_ev": -1.227, "delta_g_ev": -1.192}